# Enthalpies of isomers (computed, isolated molecules, 298.15 K)

## C5H10O3S (±0.8 kJ/mol)

isomer: ΔH relative to the lowest isomer listed (kJ/mol)
- C[S@@](=O)/C=C\OCCO: 0
- C[S@@](=O)/C=C/OCCO: 4

## C2H6O3 (±1 kJ/mol)

- CC(O)(O)O: 0
- OCC(O)O: 55
- OCOCO: 93
- OCCOO: 335
- COOCO: 341
- COCOO: 355

## C7H11ClO (±0.8 kJ/mol)

- CO[C@@H]1C=CCC[C@H]1Cl: 0
- CO[C@@H]1C=CCC[C@@H]1Cl: 3

## C9H9NO2 (±0.9 kJ/mol)

- C#CCCC(=O)/C=C(\O)CC#N: 0
- C#CCCC(=O)/C=C(/O)CC#N: 39

## C6H11NO3 (±1.9 kJ/mol)

- CC(=O)NCC(=O)[C@@H](C)O: 0
- CC(=O)CCC(=O)[C@@H](N)O: 30
- CC(=O)[C@@H](O)C(=O)CCN: 57
- CO[C@@](O)(CC#N)CCO: 90
- CN(C)[C@@H](O)C(=O)CC=O: 126
- COCC[C@@H](O)[C@@H](O)C#N: 136

## C10H10F2N4O3S (±1.3 kJ/mol)

- C#CN([C@@H]1C[C@@H]1OC)S(=O)(=O)c1ncnc(C(F)F)n1: 0
- C#CN([C@@H]1C[C@H]1OC)S(=O)(=O)c1ncnc(C(F)F)n1: 0

## C8H9O2P (±2 kJ/mol)

- O=C(O)C[P@@H]c1ccccc1: 0
- O=CC[P@@H]Oc1ccccc1: 71
- CP(C)C1=CC(=O)C=CC1=O: 118

## C7H14BrNO2 (±2 kJ/mol)

- CC(C)(C)COC(=O)NCBr: 0
- CC(C)(C)CNC(=O)OCBr: 8
- COC(=O)CC[C@@H](Br)N(C)C: 72
- COCCC[C@@H](Br)NC(C)=O: 73
- COC(=O)[C@@H](Br)CCN(C)C: 111